# Computed conformers (gas phase, atoms numbered as in the SMILES, hydrogens last, ±0.1 kcal/mol)

## CS[C@@](O)(OC(=O)c1nnon1)n1nccn1

conformer: shape, energy above the lowest (kcal/mol)
1: C1-S2-C3-O4 61°; S2-C3-O4-H21 -148°; S2-C3-O5-C6 179°; C3-O5-C6-O7 -1°; O5-C6-C8-N9 177°; hydrogen bond O4-H···N14 2.06 Å, 0.00
2: C1-S2-C3-O4 -166°; S2-C3-O4-H21 -137°; S2-C3-O5-C6 -179°; C3-O5-C6-O7 0°; O5-C6-C8-N9 -178°; hydrogen bond O4-H···N14 2.02 Å, 0.00
3: C1-S2-C3-O4 -54°; S2-C3-O4-H21 -139°; S2-C3-O5-C6 177°; C3-O5-C6-O7 -4°; O5-C6-C8-N9 -6°; hydrogen bond O4-H···N14 2.04 Å, 1.16
4: C1-S2-C3-O4 -160°; S2-C3-O4-H21 -144°; S2-C3-O5-C6 -64°; C3-O5-C6-O7 1°; O5-C6-C8-N9 177°; hydrogen bond O4-H···N17 1.98 Å, 2.81
5: C1-S2-C3-O4 61°; S2-C3-O4-H21 -150°; S2-C3-O5-C6 -69°; C3-O5-C6-O7 4°; O5-C6-C8-N9 -179°; hydrogen bond O4-H···N14 1.99 Å, 2.97

## COC(=O)c1cccc(/C=C\CCl)c1

1: C1-O2-C3-O4 0°; O2-C3-C5-C6 0°; C8-C9-C10-C11 40°; C10-C11-C12-Cl13 -104°, 0.00
2: C1-O2-C3-O4 0°; O2-C3-C5-C6 179°; C8-C9-C10-C11 142°; C10-C11-C12-Cl13 104°, 0.03
3: C1-O2-C3-O4 0°; O2-C3-C5-C6 -179°; C8-C9-C10-C11 42°; C10-C11-C12-Cl13 -105°, 0.08
4: C1-O2-C3-O4 0°; O2-C3-C5-C6 0°; C8-C9-C10-C11 142°; C10-C11-C12-Cl13 105°, 0.60
5: C1-O2-C3-O4 0°; O2-C3-C5-C6 -1°; C8-C9-C10-C11 141°; C10-C11-C12-Cl13 -132°, 0.64

## CS(=O)(=O)[C@@](F)(CBr)[C@H]1C[C@H](CC(=O)Cl)C1

1: C1-S2-C5-F6 -42°; S2-C5-C7-Br8 -73°; S2-C5-C9-C10 73°; C10-C11-C12-C13 -171°; C11-C12-C13-O14 -2°, 0.00
2: C1-S2-C5-F6 36°; S2-C5-C7-Br8 71°; S2-C5-C9-C10 72°; C10-C11-C12-C13 73°; C11-C12-C13-O14 1°, 0.24
3: C1-S2-C5-F6 -39°; S2-C5-C7-Br8 -72°; S2-C5-C9-C10 73°; C10-C11-C12-C13 -166°; C11-C12-C13-O14 104°, 0.36
4: C1-S2-C5-F6 38°; S2-C5-C7-Br8 72°; S2-C5-C9-C10 73°; C10-C11-C12-C13 70°; C11-C12-C13-O14 -104°, 0.89
5: C1-S2-C5-F6 40°; S2-C5-C7-Br8 -178°; S2-C5-C9-C10 63°; C10-C11-C12-C13 -167°; C11-C12-C13-O14 105°, 1.40